# Calculated torsional profiles of C=C/C=C/P (gas phase, the rest relaxed at each angle, atoms numbered as in the SMILES, hydrogens last, from a machine-learned potential, ±0.1 kcal/mol)

C1-C2-C3-C4 angle (degrees),torsional energy (kcal/mol)
0,3.4
30,2.9
60,4.0
90,6.3
120,5.4
150,1.6
180,0.0
210,1.6
240,5.4
270,6.3
300,4.0
330,2.9